Reaction energies (calculated, isolated molecules, 298.15 K, ±3 kJ/mol)

reaction: ΔH (kJ/mol) | ΔG (kJ/mol) | log10 K
N#CC(Cl)(CB(O)O)OC(F)(F)F + Cl ⇌ N#CC(CB(O)O)OC(F)(F)F + ClCl: 94 | 90 | -15.7
C#N + CC(CB(O)O)OC(F)(F)F ⇌ N#CC(CB(O)O)OC(F)(F)F + C: -4 | -3 | 0.6
CCB(O)O + N#CCOC(F)(F)F ⇌ N#CC(CB(O)O)OC(F)(F)F + C: -37 | -25 | 4.3
NC(=O)C(CB(O)O)OC(F)(F)F ⇌ N#CC(CB(O)O)OC(F)(F)F + O: 116 | 66 | -11.5
N#CC(Cl)(CBr)C(F)F + Cl ⇌ N#CC(CBr)C(F)F + ClCl: 93 | 89 | -15.6
N#CC(CN)C(F)F + Br ⇌ N#CC(CBr)C(F)F + N: -4 | -6 | 1.1
N#CC(C(F)F)C(Cl)Br + Cl ⇌ N#CC(CBr)C(F)F + ClCl: 100 | 97 | -17.0
CC#N + FC(F)CCBr ⇌ N#CC(CBr)C(F)F + C: 17 | 22 | -3.9